# Isomers, calculated (gas phase, 298.15 K)

## C4H6O4 (±0.008 eV)

| isomer | relative enthalpy (eV) |
| --- | --- |
| CO[C@@H]1O[C@H]1C(=O)O | 0.000 |
| CO[C@@H]1O[C@@H]1C(=O)O | 0.008 |

## C4H3F3N2O2 (±0.02 eV)

| isomer | relative enthalpy (eV) |
| --- | --- |
| Oc1[nH]ncc1OC(F)(F)F | 0.000 |
| [N-]=[N+]=CC(=O)COC(F)(F)F | 0.785 |
| COc1onnc1C(F)(F)F | 1.498 |
| C#CNC(=O)NOC(F)(F)F | 2.080 |

## C10H19NO (±0.02 eV)

| isomer | relative enthalpy (eV) |
| --- | --- |
| CC(=O)NCC1CCCCCC1 | 0.000 |
| CC[C@@]12CCO[C@@H]1[C@@H](N)C[C@@H]2C | 0.626 |
| C1CNCC[C@@H]2OCCC[C@H]2C1 | 1.097 |
| C1CC[C@@H]2CCCN[C@H]2COC1 | 1.152 |
| O[C@@H](C1CCCCC1)[C@@H]1CCN1 | 1.280 |